**Tautomeric equilibria, calculated (isolated molecules, 298.15 K, machine-learned potential, ±0.5 kcal/mol)**

| tautomer A | tautomer B | ΔH (A to B) (kcal/mol) | ΔG (A to B) (kcal/mol) |
| --- | --- | --- | --- |
| OC(=NCBr)c1ccccc1 | O=C(NCBr)c1ccccc1 | -11.6 | -11.8 |